**Enthalpies of isomers of C7H11N3O2, calculated (gas phase, 298.15 K, machine-learned potential, ±0.9 kJ/mol)**

| isomer | ΔH relative to the lowest isomer listed (kJ/mol) |
| --- | --- |
| CC(=O)O[C@H]1CCC[C@H]1N=[N+]=[N-] | 0 |
| CC(=O)O[C@H]1CCC[C@@H]1N=[N+]=[N-] | 2 |